## Computed reaction thermochemistry (isolated molecules, 298.15 K, machine-learned potential, ±2 kJ/mol)

reaction: type, heat of reaction (kJ/mol)
NCOC(=O)C(O)O + O (water) → NCO + O=C(O)C(O)O: hydrolysis of the C(=O)-O bond, 23.0
NCOC(=O)C(O)O + C (methane) → CC(O)O + NCOC=O: exchange of groups with methane, 18.4
NCOC(=O)C(O)O + ClCl (chlorine) → NC(Cl)OC(=O)C(O)O + Cl (hydrogen chloride): chlorination of a saturated carbon, -120.7
NCOC(=O)C(O)O + C (methane) → CC(=O)OCN + OCO: exchange of groups with methane, 12.7
NCOC(=O)C(O)O → NCOC(=O)C(=O)O + [H][H] (hydrogen): loss of hydrogen from the alcohol, 29.8
NCOC(=O)C(O)O + ClCl (chlorine) → NCOC(=O)C(O)(O)Cl + Cl (hydrogen chloride): chlorination of a saturated carbon, -133.1
O=[N+]([O-])OC=CCO + C (methane) → C=CO[N+](=O)[O-] + CCO (ethanol): exchange of groups with methane, 15.6
O=[N+]([O-])OC=CCO + [H][H] (hydrogen) → O=[N+]([O-])OCCCO: hydrogenation of the C=C bond, -133.4
O=[N+]([O-])OC=CCO + Cl (hydrogen chloride) → O=[N+]([O-])OC(Cl)CCO: addition of hydrogen chloride to the C=C bond, -73.6
O=[N+]([O-])OC=CCO + O (water) → O=[N+]([O-])OCC(O)CO: addition of water to the C=C bond, -55.4
O=[N+]([O-])OC=CCO + O (water) → OC=CCO + O[N+](=O)[O-] (nitric acid): hydrolysis of the nitrate, -8.5
O=[N+]([O-])OC=CCO + C=CC=C (1,3-butadiene) → O=[N+]([O-])OC1CC=CCC1CO: Diels-Alder reaction with 1,3-butadiene, -185.5
O=[N+]([O-])OC=CCO + Cl (hydrogen chloride) → O=[N+]([O-])OCC(Cl)CO: addition of hydrogen chloride to the C=C bond, -65.7
O=[N+]([O-])OC=CCO + O (water) → O=[N+]([O-])OC(O)CCO: addition of water to the C=C bond, -86.9